A distorted molecule, calculated positions (Å), displacements from the relaxed shape (Å), forces (eV/Å, ±0.009) and work on the way back, half of force times distance (eV). Atoms in the order of the SMILES, hydrogens last

## N#C[C@@H](O)CCC(=O)O

atom x y z dx dy dz Fx Fy Fz work
N1 -1.170 2.561 0.918 -0.072 -0.029 -0.076 2.414 13.489 2.714 0.386
C2 -1.365 1.532 0.719 -0.011 0.041 -0.023 -1.969 -12.296 -2.669 0.211
C3 -1.502 0.153 0.413 0.105 0.090 -0.017 -4.340 -4.848 -0.008 0.446
O4 -2.024 -0.142 -0.912 0.008 -0.034 -0.020 -0.738 0.986 1.648 0.036
C5 -0.290 -0.769 0.705 0.087 0.004 -0.114 -6.334 1.790 4.898 0.551
C6 0.895 -0.212 0.431 -0.098 -0.010 -0.042 11.823 3.364 -1.354 0.568
C7 1.406 -0.080 -1.132 0.094 0.032 -0.141 3.303 -0.364 10.045 0.559
O8 0.632 -0.278 -1.911 0.114 -0.121 -0.009 -5.895 -1.039 -7.934 0.237
O9 2.727 0.049 -1.332 0.104 0.001 -0.128 -0.692 -0.179 7.555 0.520
H10 -2.486 -0.339 1.114 -0.046 -0.086 0.056 2.888 1.748 -1.713 0.190
H11 -1.290 -0.181 -1.495 -0.046 -0.096 -0.040 1.165 0.023 -0.907 0.010
H12 -0.473 -0.904 1.827 -0.073 0.004 -0.075 1.019 0.118 -1.082 -0.004
H13 -0.478 -1.680 0.356 0.035 0.076 -0.011 -0.854 -3.597 -1.961 0.141
H14 1.066 0.829 0.821 -0.033 0.019 -0.051 -0.466 -0.848 -0.121 -0.003
H15 1.867 -0.762 0.915 0.091 0.031 -0.030 -2.365 0.959 -0.892 0.079
H16 2.718 0.122 -2.185 -0.024 -0.022 -0.028 1.040 0.693 -8.218 -0.095

Sum of the work: 3.831 eV. Energy above the relaxed shape: 3.802 eV